Relaxed molecules: calculated positions (Å); atoms in no particular order

21
C6H10N2O3
O -0.592 -1.196 3.543
H -2.272 -0.848 0.246
H 2.053 -0.455 -1.946
N 1.930 1.411 -0.901
C -1.046 0.645 -0.740
H 2.563 1.020 -0.216
C 0.161 -0.269 -0.954
C 0.553 -0.687 0.453
O 1.580 -1.209 0.792
O -1.309 -2.416 1.897
C 1.341 0.337 -1.700
H -0.241 0.567 2.011
H -1.706 0.672 -1.603
H 2.478 2.028 -1.484
N -0.855 -1.383 2.368
H -0.690 1.657 -0.545
C -0.579 -0.277 1.413
C -1.744 0.071 0.500
H 0.980 0.759 -2.638
H -2.444 0.763 0.962
H -0.158 -1.188 -1.457

Bonds of each atom but hydrogen, with their lengths:
O1: N15 1.219
N4: H6 1.011, C11 1.462, H14 1.010
C5: C7 1.529, H13 1.087, H16 1.090, C18 1.534
C7: C5 1.529, C8 1.519, C11 1.522, H21 1.095
C8: C7 1.519, O9 1.201, C17 1.540
O9: C8 1.201
O10: N15 1.223
C11: H3 1.093, N4 1.462, C7 1.522, H19 1.090
N15: O1 1.219, O10 1.223, C17 1.487
C17: C8 1.540, H12 1.088, N15 1.487, C18 1.520
C18: H2 1.090, C5 1.534, C17 1.520, H20 1.087

Double bonds: O1=N15, C8=O9

C17 [C@@H]: H12, N15, C8 clockwise seen from C18

SMILES: NC[C@@H]1CC[C@@H]([N+](=O)[O-])C1=O

Atoms in the order of the SMILES: N4, C11, C7, C5, C18, C17, N15, O1, O10, C8, O9

18
C7H9FO
O 0.999 1.399 0.272
H 1.944 -0.542 -1.327
C -0.507 1.775 2.523
H -1.089 -0.546 -0.906
F -1.390 1.738 3.594
C 0.924 -0.520 -1.709
H -1.819 0.626 1.269
C 0.140 0.559 0.431
H 0.039 -1.520 -0.003
C -0.059 -0.577 -0.545
H -0.683 -0.339 2.181
H 0.506 1.743 2.919
H 0.370 -3.359 -4.059
H -0.649 2.717 1.999
C 0.719 -1.628 -2.639
C 0.528 -2.550 -3.390
H 0.816 0.429 -2.234
C -0.786 0.595 1.623

Bonds of each atom but hydrogen, with their lengths:
O1: C8 1.212
C3: F5 1.389, H12 1.088, H14 1.087, C18 1.510
F5: C3 1.389
C6: H2 1.089, C10 1.525, C15 1.461, H17 1.090
C8: O1 1.212, C10 1.511, C18 1.510
C10: H4 1.092, C6 1.525, C8 1.511, H9 1.092
C15: C6 1.461, C16 1.204
C16: H13 1.062, C15 1.204
C18: C3 1.510, H7 1.092, C8 1.510, H11 1.093

Double bond: O1=C8
Triple bond: C15#C16

SMILES: C#CCCC(=O)CCF

Atoms in the order of the SMILES: C16, C15, C6, C10, C8, O1, C18, C3, F5

18
C6H9BrO2
H -0.978 0.641 1.603
O 0.785 0.380 -0.385
C 0.431 1.279 -1.329
C 0.218 -1.593 0.969
H -0.638 -1.006 -0.947
C -1.191 -1.546 1.576
H 1.264 2.906 -2.407
H 1.861 2.737 -0.738
C -1.334 -0.142 0.935
H -1.264 -1.634 2.656
H -1.847 -2.272 1.101
O -0.660 1.306 -1.833
H 2.427 1.626 -1.974
Br 0.904 -3.276 0.318
C -0.226 -0.556 -0.047
H -2.290 0.135 0.505
H 0.971 -1.188 1.639
C 1.568 2.204 -1.639

Bonds of each atom but hydrogen, with their lengths:
O2: C3 1.351, C15 1.419
C3: O2 1.351, O12 1.202, C18 1.498
C4: C6 1.535, Br14 1.931, C15 1.518, H17 1.086
C6: C4 1.535, C9 1.550, H10 1.086, H11 1.088
C9: H1 1.089, C6 1.550, C15 1.537, H16 1.084
O12: C3 1.202
Br14: C4 1.931
C15: O2 1.419, C4 1.518, H5 1.087, C9 1.537
C18: C3 1.498, H7 1.084, H8 1.087, H13 1.088

Double bond: C3=O12

SMILES: CC(=O)O[C@@H]1CC[C@H]1Br

Atoms in the order of the SMILES: C18, C3, O12, O2, C15, C9, C6, C4, Br14

24
C10H11NO2
H -1.558 2.903 -4.003
N 0.276 -2.087 3.695
C -0.243 -0.063 2.508
H 0.245 -3.818 2.589
C -0.422 -0.755 1.313
C 0.502 0.293 -0.781
H -1.414 -0.629 -0.585
O 1.033 -0.946 -1.189
C 0.155 1.129 -1.940
H 1.797 -0.756 -1.741
C 0.102 -2.746 2.546
H -1.247 0.913 0.264
H -0.365 2.045 -4.979
H 1.636 0.495 0.754
C -0.514 2.602 -4.057
H 0.242 -0.240 4.595
O 1.446 1.016 -0.034
C 0.102 -0.765 3.659
C -0.153 1.789 -2.900
H -0.352 -2.725 0.446
H 0.099 3.500 -4.096
H -0.378 1.010 2.547
C -0.754 -0.031 0.042
C -0.239 -2.136 1.345

Bonds of each atom but hydrogen, with their lengths:
N2: C11 1.336, C18 1.334
C3: C5 1.392, C18 1.392, H22 1.082
C5: C3 1.392, C23 1.500, C24 1.393
C6: O8 1.408, C9 1.471, O17 1.404, C23 1.536
O8: C6 1.408, H10 0.962
C9: C6 1.471, C19 1.205
C11: N2 1.336, H4 1.082, C24 1.390
C15: H1 1.088, H13 1.087, C19 1.459, H21 1.088
O17: C6 1.404, H14 0.964
C18: N2 1.334, C3 1.392, H16 1.082
C19: C9 1.205, C15 1.459
C23: C5 1.500, C6 1.536, H7 1.089, H12 1.088
C24: C5 1.393, C11 1.390, H20 1.081

Triple bond: C9#C19
Aromatic bonds: N2:C11, N2:C18, C3:C5, C3:C18, C5:C24, C11:C24

SMILES: CC#CC(O)(O)Cc1ccncc1

Atoms in the order of the SMILES: C15, C19, C9, C6, O17, O8, C23, C5, C3, C18, N2, C11, C24